Computed conformers (isolated molecules, atoms numbered as in the SMILES, hydrogens last, from a machine-learned potential, ±0.4 kJ/mol)

CC(C)(CC=O)N1NC[C@H]2[C@@H](COc3cnsc3)CCC[C@H]21

conformer: shape, energy above the lowest (kJ/mol)
- 1: C1-C2-C4-C5 -59°; C2-C4-C5-O6 -139°; C1-C2-N7-N8 66°; C10-C11-C12-O13 -170°; C11-C12-O13-C14 79°; C9 on C10 axial; C12 on C11 equatorial; N7 on C22 equatorial, 0.00
- 2: C1-C2-C4-C5 60°; C2-C4-C5-O6 -1°; C1-C2-N7-N8 60°; C10-C11-C12-O13 -48°; C11-C12-O13-C14 -65°; C9 on C10 axial; C12 on C11 equatorial; N7 on C22 equatorial, 5.72
- 3: C1-C2-C4-C5 74°; C2-C4-C5-O6 -95°; C1-C2-N7-N8 -178°; C10-C11-C12-O13 -59°; C11-C12-O13-C14 177°, 8.47
- 4: C1-C2-C4-C5 178°; C2-C4-C5-O6 -87°; C1-C2-N7-N8 -50°; C10-C11-C12-O13 -50°; C11-C12-O13-C14 -76°; C9 on C10 axial; C12 on C11 equatorial; N7 on C22 equatorial, 11.65
- 5: C1-C2-C4-C5 71°; C2-C4-C5-O6 -99°; C1-C2-N7-N8 -174°; C10-C11-C12-O13 -56°; C11-C12-O13-C14 -179°; C9 on C10 axial; C12 on C11 equatorial; N7 on C22 equatorial, 12.42

CC(C)(CC=O)NC[C@H]1CS1

- 1: C1-C2-C4-C5 -75°; C2-C4-C5-O6 -123°; C1-C2-N7-C8 -175°; C2-N7-C8-C9 -177°; N7-C8-C9-C10 -150°, 0.00
- 2: C1-C2-C4-C5 -174°; C2-C4-C5-O6 0°; C1-C2-N7-C8 72°; C2-N7-C8-C9 -174°; N7-C8-C9-C10 85°, 5.15
- 3: C1-C2-C4-C5 -175°; C2-C4-C5-O6 121°; C1-C2-N7-C8 67°; C2-N7-C8-C9 -172°; N7-C8-C9-C10 -35°, 5.33
- 4: C1-C2-C4-C5 -64°; C2-C4-C5-O6 -5°; C1-C2-N7-C8 -63°; C2-N7-C8-C9 177°; N7-C8-C9-C10 84°; hydrogen bond N7-H···O6 2.18 Å, 5.61
- 5: C1-C2-C4-C5 -61°; C2-C4-C5-O6 -4°; C1-C2-N7-C8 -179°; C2-N7-C8-C9 180°; N7-C8-C9-C10 -152°, 6.98

CC(C)(CC=O)c1ccco1

- 1: C1-C2-C4-C5 -177°; C2-C4-C5-O6 -119°; C1-C2-C7-C8 -117°, 0.00
- 2: C1-C2-C4-C5 -62°; C2-C4-C5-O6 1°; C1-C2-C7-C8 0°, 2.88
- 3: C1-C2-C4-C5 178°; C2-C4-C5-O6 3°; C1-C2-C7-C8 111°, 4.08
- 4: C1-C2-C4-C5 -178°; C2-C4-C5-O6 -102°; C1-C2-C7-C8 12°, 4.50
- 5: C1-C2-C4-C5 -60°; C2-C4-C5-O6 -106°; C1-C2-C7-C8 -1°, 6.24

CC(C)(CC=O)c1ccnc2c([Si](C)(C)C)cccc12

- 1: C1-C2-C4-C5 68°; C2-C4-C5-O6 -112°; C1-C2-C7-C8 0°; C11-C12-Si13-C14 179°, 0.00
- 2: C1-C2-C4-C5 177°; C2-C4-C5-O6 4°; C1-C2-C7-C8 116°; C11-C12-Si13-C14 -63°, 1.90
- 3: C1-C2-C4-C5 64°; C2-C4-C5-O6 0°; C1-C2-C7-C8 1°; C11-C12-Si13-C14 -62°, 3.03
- 4: C1-C2-C4-C5 -173°; C2-C4-C5-O6 -133°; C1-C2-C7-C8 -114°; C11-C12-Si13-C14 -62°, 6.24
- 5: C1-C2-C4-C5 -59°; C2-C4-C5-O6 -111°; C1-C2-C7-C8 -118°; C11-C12-Si13-C14 -63°, 8.04

CC(C)(CCC(=O)c1ncn[nH]1)c1cccnc1

- 1: C1-C2-C4-C5 -67°; C2-C4-C5-C6 -81°; C4-C5-C6-O7 -57°; C5-C6-C8-N9 10°; C1-C2-C13-C14 1°, 0.00
- 2: C1-C2-C4-C5 -59°; C2-C4-C5-C6 -74°; C4-C5-C6-O7 -65°; C5-C6-C8-N9 4°; C1-C2-C13-C14 179°, 1.32
- 3: C1-C2-C4-C5 176°; C2-C4-C5-C6 -177°; C4-C5-C6-O7 -105°; C5-C6-C8-N9 2°; C1-C2-C13-C14 -68°, 5.82
- 4: C1-C2-C4-C5 -180°; C2-C4-C5-C6 174°; C4-C5-C6-O7 -7°; C5-C6-C8-N9 -2°; C1-C2-C13-C14 -121°, 6.97
- 5: C1-C2-C4-C5 66°; C2-C4-C5-C6 -180°; C4-C5-C6-O7 -97°; C5-C6-C8-N9 3°; C1-C2-C13-C14 -178°, 7.92

CC(C)(CC[C@H](O)/C=N/O)c1cnncn1

- 1: C1-C2-C4-C5 -177°; C2-C4-C5-C6 -154°; C4-C5-C6-O7 -164°; C5-C6-O7-H28 -65°; C5-C6-C8-N9 9°; hydrogen bond O10-H···N13 2.28 Å, 0.00
- 2: C1-C2-C4-C5 179°; C2-C4-C5-C6 -170°; C4-C5-C6-O7 64°; C5-C6-O7-H28 -135°; C5-C6-C8-N9 127°; hydrogen bond O7-H···N9 2.08 Å, 4.52
- 3: C1-C2-C4-C5 61°; C2-C4-C5-C6 175°; C4-C5-C6-O7 -177°; C5-C6-O7-H28 176°; C5-C6-C8-N9 -123°, 5.60
- 4: C1-C2-C4-C5 63°; C2-C4-C5-C6 173°; C4-C5-C6-O7 -62°; C5-C6-O7-H28 180°; C5-C6-C8-N9 -127°, 6.29
- 5: C1-C2-C4-C5 61°; C2-C4-C5-C6 174°; C4-C5-C6-O7 -177°; C5-C6-O7-H28 177°; C5-C6-C8-N9 -124°, 8.02